## Calculated geometry (gas phase, Å, at the energy minimum)

### COC=C=Cc1ccncc1, C9H9NO

20
COC=C=Cc1ccncc1
N 2.7490 -2.3165 -0.0270
C 0.2156 -1.1092 -0.2533
H -1.6875 2.7806 -1.0730
H -1.1069 4.2046 -0.1688
C 0.6175 -2.1225 -1.1200
H 0.8601 0.0635 1.4364
H -0.1655 2.6889 -0.1616
H -1.7311 -0.8879 -1.2038
C -1.5728 0.4769 0.3542
H -0.0414 -2.4695 -1.9044
O -1.8876 2.7533 0.9883
C -2.0242 1.4126 1.1563
C 1.1200 -0.7171 0.7343
C 2.3540 -1.3440 0.8037
C -1.1128 -0.4950 -0.4024
C 1.8790 -2.6863 -0.9677
H 2.2060 -3.4733 -1.6350
C -1.1672 3.1220 -0.1768
H -2.5719 1.1729 2.0567
H 3.0677 -1.0540 1.5639

Rotational constants (GHz): 2.961, 0.516, 0.483

### COCC=C=CB(O)O, C5H9BO3

18
COCC=C=CB(O)O
H -0.8905 -2.5040 -0.3003
H -0.7302 1.8255 3.7742
H -0.8452 0.8474 0.5782
O -0.2116 1.0221 3.6943
O -0.3635 0.2665 -1.3756
H 1.4029 -0.7991 -1.3906
C -0.1205 -1.7514 -0.2023
O -0.9488 1.2060 1.4703
C -0.0055 1.0900 -2.4667
H -0.5450 2.0255 -2.3559
C 0.5986 -0.7421 2.0884
H -0.2812 0.6232 -3.4159
C 0.2952 -1.3644 0.9779
H 1.4077 -1.0879 2.7201
B -0.2348 0.5459 2.4189
H 1.0696 1.2890 -2.4693
H 0.0782 -1.5110 -2.3350
C 0.3246 -0.9813 -1.4108

Rotational constants (GHz): 2.807, 0.917, 0.731